Bonds broken and formed, calculated (gas phase, 298.15 K, bond dissociation enthalpies in kJ/mol, ±1.9 kJ/mol)

CSC(=O)CC=O + hydrogen fluoride (F) -> fluoromethane (CF) + O=CCC(=O)S; broken C-S in CSC(=O)CC=O 329.0, F-H in hydrogen fluoride (F) 570.3; formed C-F in fluoromethane (CF) 461.5, S-H in O=CCC(=O)S 372.5; ΔH 899.3 - 834.0 = 65.3 kJ/mol

N=CC=CCCO + hydrogen ([H][H]) -> water (O) + CCC=CC=N; broken O-C in N=CC=CCCO 395.3, H-H in hydrogen ([H][H]) 435.4; formed O-H in water (O) 496.4, C-H in CCC=CC=N 425.8; ΔH 830.7 - 922.2 = -91.5 kJ/mol